Effects of one substituent, calculated (gas phase, 298.15 K, ±2 kJ/mol):

Bond dissociation enthalpy

substituent: molecule, product, bond dissociation enthalpy (kJ/mol)
- acetyl: CCc1cccc2cc(C(C)=O)[nH]c12, CCc1[c]ccc2cc(C(C)=O)[nH]c12 + [H], 472
- aminomethyl: CCc1cccc2cc(CN)[nH]c12, CCc1[c]ccc2cc(CN)[nH]c12 + [H], 472
- tert-butyl: CCc1cccc2cc(C(C)(C)C)[nH]c12, CCc1[c]ccc2cc(C(C)(C)C)[nH]c12 + [H], 472
- methoxycarbonyl: CCc1cccc2cc(C(=O)OC)[nH]c12, CCc1[c]ccc2cc(C(=O)OC)[nH]c12 + [H], 472
- hydroxymethyl: CCc1cccc2cc(CO)[nH]c12, CCc1[c]ccc2cc(CO)[nH]c12 + [H], 472
- carbamoyl: CCc1cccc2cc(C(N)=O)[nH]c12, CCc1[c]ccc2cc(C(N)=O)[nH]c12 + [H], 472
- amino: CCc1cccc2cc(N)[nH]c12, CCc1[c]ccc2cc(N)[nH]c12 + [H], 473
- bromo: CCc1cccc2cc(Br)[nH]c12, CCc1[c]ccc2cc(Br)[nH]c12 + [H], 473
- methylsulfonyl: CCc1cccc2cc(S(C)(=O)=O)[nH]c12, CCc1[c]ccc2cc(S(C)(=O)=O)[nH]c12 + [H], 473
- trifluoromethyl: CCc1cccc2cc(C(F)(F)F)[nH]c12, CCc1[c]ccc2cc(C(F)(F)F)[nH]c12 + [H], 473
- cyano: CCc1cccc2cc(C#N)[nH]c12, CCc1[c]ccc2cc(C#N)[nH]c12 + [H], 473
- hydroxy: CCc1cccc2cc(O)[nH]c12, CCc1[c]ccc2cc(O)[nH]c12 + [H], 473

Exchange of bromine for chlorine with Cl

substituent: molecule, product, reaction enthalpy (kJ/mol)
- trifluoromethoxy: O=CCC(Br)OC(F)(F)F, O=CCC(Cl)OC(F)(F)F + Br, 6
- methyl: CC(Br)CC=O, CC(Cl)CC=O + Br, 7
- ethyl: CCC(Br)CC=O, CCC(Cl)CC=O + Br, 8
- difluoromethyl: O=CCC(Br)C(F)F, O=CCC(Cl)C(F)F + Br, 8
- H: O=CCCBr, O=CCCCl + Br, 9
- methylthio: CSC(Br)CC=O, CSC(Cl)CC=O + Br, 9
- 2-thienyl: O=CCC(Br)c1cccs1, O=CCC(Cl)c1cccs1 + Br, 10